Conformers, computed (gas phase, atoms numbered as in the SMILES, hydrogens last, machine-learned potential, ±0.1 kcal/mol)

**CC(=O)N/C=C\c1cccc(CC#N)c1**

| conformer | shape | relative energy (kcal/mol) |
| --- | --- | --- |
| 1 | C1-C2-N4-C5 -175°; C2-N4-C5-C6 -179°; C5-C6-C7-C8 -145°; C10-C11-C12-C13 145° | 0.00 |
| 2 | C1-C2-N4-C5 174°; C2-N4-C5-C6 -180°; C5-C6-C7-C8 -41°; C10-C11-C12-C13 75° | 2.43 |
| 3 | C1-C2-N4-C5 -179°; C2-N4-C5-C6 179°; C5-C6-C7-C8 -84°; C10-C11-C12-C13 89° | 3.60 |

**CC(=O)Nc1nc(F)cs1**

| conformer | shape | relative energy (kcal/mol) |
| --- | --- | --- |
| 1 | C1-C2-N4-C5 -178°; C2-N4-C5-N6 180° | 0.00 |
| 2 | C1-C2-N4-C5 0°; C2-N4-C5-N6 -1° | 4.72 |

15
CC(=O)Nc1nc(F)cs1 conformer 1, 0.00 kcal/mol
C -1.46 -0.02 2.61
C -0.85 0.50 1.34
O -0.83 1.67 1.03
N -0.27 -0.45 0.54
C 0.38 -0.17 -0.65
N 0.91 -1.14 -1.35
C 1.47 -0.61 -2.46
F 2.06 -1.44 -3.30
C 1.39 0.73 -2.63
S 0.54 1.41 -1.30
H -2.31 0.61 2.87
H -1.78 -1.06 2.53
H -0.73 0.06 3.41
H -0.29 -1.42 0.79
H 1.77 1.33 -3.44

15
CC(=O)Nc1nc(F)cs1 conformer 2, 4.72 kcal/mol
C -1.42 0.09 1.77
C -1.23 -1.24 1.13
O -1.78 -2.25 1.50
N -0.37 -1.34 0.03
C 0.39 -0.39 -0.60
N 0.45 0.87 -0.29
C 1.30 1.50 -1.14
F 1.48 2.79 -0.96
C 1.91 0.77 -2.10
S 1.37 -0.86 -1.95
H -2.12 -0.03 2.59
H -0.47 0.48 2.14
H -1.79 0.82 1.05
H -0.32 -2.29 -0.32
H 2.60 1.09 -2.86

**CP(C)[C@H]1C[C@H](B(O)O)CO[C@@]1(F)C=O**

| conformer | shape | relative energy (kcal/mol) |
| --- | --- | --- |
| 1 | C1-P2-C4-C5 158°; C5-C6-B7-O8 167°; C6-B7-O8-H26 -3°; C6-B7-O9-H27 -179°; O11-C12-C14-O15 -159°; P2 on C4 axial; B7 on C6 equatorial; F13 on C12 axial; C14 on C12 equatorial | 0.00 |
| 2 | C1-P2-C4-C5 131°; C5-C6-B7-O8 -132°; C6-B7-O8-H26 -179°; C6-B7-O9-H27 179°; O11-C12-C14-O15 170°; P2 on C4 axial; B7 on C6 equatorial; F13 on C12 axial; C14 on C12 equatorial | 0.72 |
| 3 | C1-P2-C4-C5 78°; C5-C6-B7-O8 41°; C6-B7-O8-H26 178°; C6-B7-O9-H27 -179°; O11-C12-C14-O15 -162°; P2 on C4 axial; B7 on C6 equatorial; F13 on C12 axial; C14 on C12 equatorial | 2.17 |
| 4 | C1-P2-C4-C5 63°; C5-C6-B7-O8 -65°; C6-B7-O8-H26 -1°; C6-B7-O9-H27 3°; O11-C12-C14-O15 17°; P2 on C4 axial; B7 on C6 equatorial; F13 on C12 axial; C14 on C12 equatorial | 3.70 |

**CP(C)[C@H]1C[C@@H](B(O)O)CO[C@]1(F)C=O**

| conformer | shape | relative energy (kcal/mol) |
| --- | --- | --- |
| 1 | C1-P2-C4-C5 71°; C5-C6-B7-O8 -13°; C6-B7-O8-H26 2°; C6-B7-O9-H27 179°; O11-C12-C14-O15 -89°; P2 on C4 equatorial; B7 on C6 equatorial; F13 on C12 axial; C14 on C12 equatorial | 0.00 |
| 2 | C1-P2-C4-C5 -30°; C5-C6-B7-O8 -32°; C6-B7-O8-H26 -177°; C6-B7-O9-H27 179°; O11-C12-C14-O15 -88°; P2 on C4 equatorial; B7 on C6 equatorial; F13 on C12 axial; C14 on C12 equatorial | 2.03 |
| 3 | C1-P2-C4-C5 82°; C5-C6-B7-O8 -45°; C6-B7-O8-H26 -179°; C6-B7-O9-H27 179°; O11-C12-C14-O15 -94°; P2 on C4 equatorial; B7 on C6 equatorial; F13 on C12 axial; C14 on C12 equatorial | 3.25 |

**CP(C)[C@H]1C[C@@H](B(O)O)CO[C@@]1(F)C=O**

| conformer | shape | relative energy (kcal/mol) |
| --- | --- | --- |
| 1 | C1-P2-C4-C5 -19°; C5-C6-B7-O8 -16°; C6-B7-O8-H26 3°; C6-B7-O9-H27 179°; O11-C12-C14-O15 99°; P2 on C4 equatorial; B7 on C6 equatorial; F13 on C12 equatorial; C14 on C12 axial | 0.00 |
| 2 | C1-P2-C4-C5 174°; C5-C6-B7-O8 162°; C6-B7-O8-H26 179°; C6-B7-O9-H27 2°; O11-C12-C14-O15 -124°; P2 on C4 equatorial; B7 on C6 equatorial; F13 on C12 equatorial; C14 on C12 axial | 3.16 |
| 3 | C1-P2-C4-C5 172°; C5-C6-B7-O8 -99°; C6-B7-O8-H26 -3°; C6-B7-O9-H27 1°; O11-C12-C14-O15 -127°; hydrogen bond O9-H···O11 2.23 Å | 3.17 |
| 4 | C1-P2-C4-C5 79°; C5-C6-B7-O8 -28°; C6-B7-O8-H26 -179°; C6-B7-O9-H27 179°; O11-C12-C14-O15 78° | 4.07 |
| 5 | C1-P2-C4-C5 171°; C5-C6-B7-O8 141°; C6-B7-O8-H26 179°; C6-B7-O9-H27 -178°; O11-C12-C14-O15 -120°; P2 on C4 equatorial; B7 on C6 equatorial; F13 on C12 equatorial; C14 on C12 axial | 5.00 |

**C[C@H]1CCC[C@@H]2CC[C@H](CCO)S[C@H]2C1**

| conformer | shape | relative energy (kcal/mol) |
| --- | --- | --- |
| 1 | C8-C9-C10-C11 178°; C9-C10-C11-O12 81°; C10-C11-O12-H36 -60°; C5 on C6 equatorial; C10 on C9 axial; C15 on C14 equatorial | 0.00 |
| 2 | C8-C9-C10-C11 164°; C9-C10-C11-O12 -63°; C10-C11-O12-H36 -67°; C5 on C6 equatorial; C10 on C9 axial; C15 on C14 equatorial | 1.92 |
| 3 | C8-C9-C10-C11 172°; C9-C10-C11-O12 -176°; C10-C11-O12-H36 -175°; C5 on C6 equatorial; C10 on C9 axial; C15 on C14 equatorial | 2.26 |
| 4 | C8-C9-C10-C11 55°; C9-C10-C11-O12 55°; C10-C11-O12-H36 176°; C5 on C6 equatorial; C10 on C9 axial; C15 on C14 equatorial | 2.29 |
| 5 | C8-C9-C10-C11 166°; C9-C10-C11-O12 -178°; C10-C11-O12-H36 -70°; C5 on C6 equatorial; C10 on C9 axial; C15 on C14 equatorial | 2.54 |